Conformers of NC(N)C(=O)OCF, computed (isolated molecules, atoms numbered as in the SMILES, hydrogens last, ±0.1 kcal/mol):

{"conformer": "1", "shape": "H9-N1-C2-N3 174°; N1-C2-N3-H12 -43°; N1-C2-C4-O5 -89°; C2-C4-O6-C7 -171°; C4-O6-C7-F8 83°", "energy_above_the_lowest_kcal_per_mol": 0.00}
{"conformer": "2", "shape": "H9-N1-C2-N3 -179°; N1-C2-N3-H12 -57°; N1-C2-C4-O5 5°; C2-C4-O6-C7 -177°; C4-O6-C7-F8 84°", "energy_above_the_lowest_kcal_per_mol": 0.38}
{"conformer": "3", "shape": "H9-N1-C2-N3 71°; N1-C2-N3-H12 56°; N1-C2-C4-O5 24°; C2-C4-O6-C7 -173°; C4-O6-C7-F8 83°", "energy_above_the_lowest_kcal_per_mol": 1.00}
{"conformer": "4", "shape": "H9-N1-C2-N3 -179°; N1-C2-N3-H12 -58°; N1-C2-C4-O5 5°; C2-C4-O6-C7 179°; C4-O6-C7-F8 -177°", "energy_above_the_lowest_kcal_per_mol": 1.90}
{"conformer": "5", "shape": "H9-N1-C2-N3 171°; N1-C2-N3-H12 66°; N1-C2-C4-O5 104°; C2-C4-O6-C7 179°; C4-O6-C7-F8 178°", "energy_above_the_lowest_kcal_per_mol": 2.45}